Calculated positions (Å) and forces (kcal/mol/Å, ±0.2), distorted molecules. Atoms in the order of the SMILES, hydrogens last

## COCCC(=S)OCCCl

Energy above the relaxed shape: 18.2 kcal/mol

atom x y z Fx Fy Fz
C1 1.617 1.781 1.322 1.2 -0.7 0.4
O2 0.284 1.397 1.067 -0.9 -0.3 0.0
C3 -0.068 0.241 1.789 0.5 0.3 0.2
C4 -1.472 -0.155 1.370 0.3 0.5 -0.4
C5 -1.541 -0.386 -0.114 -0.2 0.2 0.8
S6 -2.571 0.373 -1.123 0.5 -0.2 -0.6
O7 -0.631 -1.301 -0.460 -1.0 -0.4 -0.9
C8 -0.397 -1.560 -1.844 18.9 -0.6 10.2
C9 0.538 -0.530 -2.425 25.1 -5.3 15.0
Cl10 2.475 -0.643 -1.519 -69.3 3.3 -32.3
H11 1.764 2.006 2.383 -0.2 0.2 0.0
H12 2.313 0.992 1.024 -0.4 0.6 -0.1
H13 1.813 2.674 0.736 0.0 0.0 -0.1
H14 -0.044 0.439 2.868 -0.1 -0.1 -0.3
H15 0.637 -0.568 1.572 0.0 0.0 0.0
H16 -2.182 0.623 1.634 -0.3 -0.1 -0.1
H17 -1.749 -1.079 1.880 0.0 -0.3 0.1
H18 0.048 -2.551 -1.875 -1.3 -0.3 -0.3
H19 -1.341 -1.545 -2.387 0.3 2.6 -3.0
H20 0.162 0.475 -2.257 12.9 2.4 7.9
H21 0.669 -0.702 -3.490 14.1 -1.7 3.3

## FC[C@@H]1COCO1

Energy above the relaxed shape: 55.6 kcal/mol

atom x y z Fx Fy Fz
F1 -2.396 -0.370 1.202 -55.0 13.5 24.1
C2 -1.552 -0.834 0.310 83.3 -84.5 13.4
C3 -0.192 -0.295 0.710 63.8 -9.6 -45.0
C4 0.153 1.245 0.340 -145.8 -92.1 -80.1
O5 0.656 1.140 -1.017 -76.1 57.5 14.7
C6 1.307 0.006 -1.084 127.4 0.6 146.1
O7 0.790 -0.986 -0.236 -45.0 9.3 14.2
H8 -1.640 -0.554 -0.667 -32.7 32.8 -60.2
H9 -1.523 -2.037 0.184 -2.8 60.3 24.0
H10 0.075 -0.549 1.744 -0.3 2.5 -8.0
H11 -0.920 1.685 0.356 56.0 8.4 -0.9
H12 0.855 1.494 0.975 77.0 50.4 71.2
H13 2.457 0.265 -0.567 -49.3 -15.7 -22.0
H14 1.632 -0.288 -1.977 -0.3 -33.5 -91.5